Computed geometry (gas phase, Å, at the energy minimum):

21
C11H9N
H -3.204 0.281 2.315
C 2.344 0.714 -1.923
H -1.210 1.423 1.388
N 1.086 1.485 0.440
C -0.527 -0.290 0.310
C -1.882 -2.281 0.541
H 3.661 2.380 -1.534
H -3.630 -2.098 1.775
H -2.054 -3.323 0.312
H 2.463 3.000 0.551
H -0.081 -2.186 -0.606
C -0.771 -1.633 0.015
C 1.246 0.016 -1.444
C 0.646 0.423 -0.249
C 2.139 2.150 -0.035
C 2.809 1.805 -1.202
H 2.820 0.416 -2.846
C -2.523 -0.258 1.672
C -2.765 -1.594 1.368
H 0.844 -0.818 -2.000
C -1.411 0.388 1.152

Structure: c1ccc(-c2ccccn2)cc1 (2-phenylpyridine)